## Computed reaction enthalpies from bond strengths (gas phase, 298.15 K, bond dissociation enthalpies in kcal/mol, ±0.5 kcal/mol)

C#CCNC(=O)OCC + ammonia (N) → C#CCNN + CCOC=O; broken N-C in C#CCNC(=O)OCC 100.9, N-H in ammonia (N) 107.2; formed N-N in C#CCNN 66.4, C-H in CCOC=O 98.9; ΔH 208.1 - 165.3 = 42.8 kcal/mol